Enthalpies of isomers (computed, isolated molecules, 298.15 K)

C9H11F3O (±2 kJ/mol)

isomer	relative enthalpy (kJ/mol)
C=C(C)/C=C(\OC(F)(F)F)C1CC1	0.0
COC/C=C/C=C/C=C/C(F)(F)F	6.4
FC(F)(F)OC=C(C1CC1)C1CC1	45.6

C12H10O (±1 kJ/mol)

isomer	relative enthalpy (kJ/mol)
C#C/C=C/C=C/C=C/c1ccco1	0.0
C#C/C=C/C=C\C=C\c1ccco1	6.1
C#C/C=C/C=C/C=C\c1ccco1	7.0
C#C/C=C/C=C\C=C/c1ccco1	15.0

C11H11N3 (±1 kJ/mol)

isomer	relative enthalpy (kJ/mol)
C(=C\c1ccccc1)/Cc1cnn[nH]1	0.0
C(=C/c1ccccc1)/Cc1cnn[nH]1	8.5

C4H11NOS (±1.4 kJ/mol)

isomer	relative enthalpy (kJ/mol)
CO[C@H](N)CSC	0.0
COCSCCN	30.7